**Computed bond dissociation enthalpies (gas phase, 298.15 K, ±0.5 kcal/mol)**

**CSc1ccc2ccc(N(C)C)cc2n1**

bond: radicals formed | bond dissociation enthalpy (kcal/mol)
- C-S: [CH3] (methyl radical) + CN(C)c1ccc2ccc([S])nc2c1 | 74.7
- C-S: C[S] + CN(C)c1ccc2cc[c]nc2c1 | 84.2
- C-N: CSc1ccc2cc[c]cc2n1 + C[N]C | 95.4
- C-N: C[N]c1ccc2ccc(SC)nc2c1 + [CH3] (methyl radical) | 69.8
- C-H: [CH2]Sc1ccc2ccc(N(C)C)cc2n1 + [H] (hydrogen atom) | 94.4
- C-H: CSc1[c]cc2ccc(N(C)C)cc2n1 + [H] (hydrogen atom) | 113.8
- C-H: CSc1c[c]c2ccc(N(C)C)cc2n1 + [H] (hydrogen atom) | 112.2
- C-H: CSc1ccc2[c]cc(N(C)C)cc2n1 + [H] (hydrogen atom) | 112.5
- C-H: CSc1ccc2c[c]c(N(C)C)cc2n1 + [H] (hydrogen atom) | 111.2
- C-H: [CH2]N(C)c1ccc2ccc(SC)nc2c1 + [H] (hydrogen atom) | 90.0
- C-H: CSc1ccc2ccc(N(C)C)[c]c2n1 + [H] (hydrogen atom) | 113.9

**COC(=O)N1CCN([N+](=O)[O-])CC1**

- C-O: [CH3] (methyl radical) + [O]C(=O)N1CCN([N+](=O)[O-])CC1 | 86.6
- C-O: C[O] (methoxy radical) + O=[C]N1CCN([N+](=O)[O-])CC1 | 98.9
- C-N: CO[C]=O + O=[N+]([O-])N1CC[N]CC1 | 96.6
- C-H: [CH2]OC(=O)N1CCN([N+](=O)[O-])CC1 + [H] (hydrogen atom) | 99.6
- C-H: COC(=O)N1[CH]CN([N+](=O)[O-])CC1 + [H] (hydrogen atom) | 94.5
- C-H: COC(=O)N1C[CH]N([N+](=O)[O-])CC1 + [H] (hydrogen atom) | 94.5
- N-N: COC(=O)N1CC[N]CC1 + O=[N+][O-] | 47.5

**COC(C)CCCN**

- C-O: [CH3] (methyl radical) + CC([O])CCCN | 83.3
- C-O: C[O] (methoxy radical) + C[CH]CCCN | 86.4
- C-C: CO[CH]CCCN + [CH3] (methyl radical) | 85.7
- C-C: C[CH]OC + [CH2]CCN | 85.2
- C-C: [CH2]C(C)OC + [CH2]CN | 90.5
- C-C: [CH2]CC(C)OC + [CH2]N | 81.9
- C-N: [CH2]CCC(C)OC + [NH2] (amino radical) | 85.5
- C-H: [CH2]OC(C)CCCN + [H] (hydrogen atom) | 95.0
- C-H: CO[C](C)CCCN + [H] (hydrogen atom) | 95.0
- C-H: [CH2]C(CCCN)OC + [H] (hydrogen atom) | 101.9
- C-H: COC(C)[CH]CCN + [H] (hydrogen atom) | 99.5
- C-H: COC(C)C[CH]CN + [H] (hydrogen atom) | 98.9
- C-H: COC(C)CC[CH]N + [H] (hydrogen atom) | 92.3
- N-H: COC(C)CCC[NH] + [H] (hydrogen atom) | 99.5

**CC(=O)Oc1ccncc1Cl**

- C-C: [CH3] (methyl radical) + O=[C]Oc1ccncc1Cl | 95.4
- C-O: C[C]=O (acetyl radical) + [O]c1ccncc1Cl | 80.2
- C-O: CC([O])=O + Clc1[c]ccnc1 | 100.3
- C-Cl: CC(=O)Oc1[c]cncc1 + [Cl] (chlorine atom) | 96.1
- C-H: [CH2]C(=O)Oc1ccncc1Cl + [H] (hydrogen atom) | 98.8
- C-H: CC(=O)Oc1[c]cncc1Cl + [H] (hydrogen atom) | 115.0
- C-H: CC(=O)Oc1c[c]ncc1Cl + [H] (hydrogen atom) | 108.5
- C-H: CC(=O)Oc1ccn[c]c1Cl + [H] (hydrogen atom) | 108.7

**CCc1nnnn1C**

- C-C: [CH3] (methyl radical) + [CH2]c1nnnn1C | 81.3
- C-C: [CH2]C (ethyl radical) + Cn1[c]nnn1 | 114.0
- C-N: CCC1=NN=N[N]1 + [CH3] (methyl radical) | 94.8
- C-H: [CH2]Cc1nnnn1C + [H] (hydrogen atom) | 102.0
- C-H: C[CH]c1nnnn1C + [H] (hydrogen atom) | 89.6
- C-H: [CH2]n1nnnc1CC + [H] (hydrogen atom) | 95.9

**CC(=O)NCC(=O)CC#N**

- C-C: [CH3] (methyl radical) + N#CCC(=O)CN[C]=O | 90.2
- C-N: C[C]=O (acetyl radical) + N#CCC(=O)C[NH] | 97.5
- C-N: CC([NH])=O + [CH2]C(=O)CC#N | 89.6
- C-C: [CH2]NC(C)=O + N#CC[C]=O | 80.4
- C-C: CC(=O)NC[C]=O + [CH2]C#N | 76.5
- C-C: [CH2]C(=O)CNC(C)=O + [C]#N | 111.4
- C-H: [CH2]C(=O)NCC(=O)CC#N + [H] (hydrogen atom) | 98.9
- N-H: CC(=O)[N]CC(=O)CC#N + [H] (hydrogen atom) | 109.2
- C-H: CC(=O)N[CH]C(=O)CC#N + [H] (hydrogen atom) | 79.9
- C-H: CC(=O)NCC(=O)[CH]C#N + [H] (hydrogen atom) | 90.7